Computed geometry and vibrations (gas phase, Å, at the energy minimum):

**O=[N+]([O-])c1[nH]cnc1S(=O)(=O)CC(F)(F)S, C5H5F2N3O4S2**

21
C5H5F2N3O4S2
C 0.551 -0.760 0.308
F -3.661 0.384 -0.314
H -1.796 -1.249 -1.367
F -2.693 2.110 -1.217
O -0.460 -0.028 2.569
C -1.587 1.072 0.523
N 2.200 1.200 0.622
C 1.737 -0.075 0.178
H -2.189 1.512 1.319
S -1.783 -0.103 -2.061
C 1.857 -1.979 -0.862
O 3.386 1.444 0.427
O 1.389 1.947 1.144
H 2.266 -2.782 -1.449
N 0.645 -1.950 -0.350
H 3.504 -0.614 -0.815
C -2.466 0.873 -0.700
S -0.901 -0.396 1.264
N 2.559 -0.860 -0.568
O -1.798 -1.484 1.056
H -0.761 1.740 0.294

Harmonic vibrations (cm^-1): 33, 51, 62, 87, 132, 141, 149, 191, 212, 243, 269, 286, 328, 338, 356, 369, 390, 425, 466, 537, 556, 587, 599, 610, 659, 678, 707, 765, 819, 839, 867, 882, 917, 947, 1059, 1072, 1118, 1131, 1161, 1206, 1239, 1248, 1267, 1316, 1350, 1405, 1412, 1439, 1456, 1520, 1566, 1598, 2692, 3076, 3158, 3274, 3632
Zero-point energy: 328 kJ/mol
Entropy at 298.15 K (vibrations below 60 cm^-1 counted as 60): 513.0 J/(mol K)
Rotational constants (GHz): 0.665, 0.331, 0.320

**O=[N+]([O-])c1[nH]nnc1O[C@@H]1CS[C@@H]2CCC[C@@H]12, C9H12N4O3S**

29
C9H12N4O3S
N 3.464 0.266 -2.830
H -3.356 -0.935 1.867
H -1.776 -0.322 0.043
H -3.425 1.418 1.915
C -2.493 1.033 2.322
C -1.301 1.313 1.357
H -0.110 -2.280 -0.891
N 2.760 -0.572 -1.003
H 1.140 -0.179 0.876
O 0.502 0.149 -1.061
H 4.117 0.493 -3.562
C 1.717 0.072 -1.575
C 2.161 0.620 -2.763
H -0.456 -0.725 2.736
H -1.542 2.052 0.597
C 0.320 -0.483 0.223
O 2.276 1.722 -4.720
H -2.767 -0.808 3.524
H -0.435 1.676 1.914
H -2.335 1.527 3.279
C 0.266 -2.017 0.097
C -2.572 -0.512 2.496
C -1.010 -0.063 0.783
S -0.915 -2.636 1.365
N 3.818 -0.445 -1.776
C -1.216 -0.962 1.984
O 0.372 1.671 -3.650
H 1.244 -2.467 0.238
N 1.552 1.393 -3.781

Harmonic vibrations (cm^-1): 26, 40, 57, 79, 89, 104, 134, 176, 188, 197, 272, 296, 340, 382, 424, 458, 481, 500, 528, 604, 615, 654, 678, 742, 752, 756, 765, 767, 822, 848, 877, 897, 906, 978, 989, 994, 1012, 1017, 1042, 1091, 1125, 1127, 1145, 1167, 1172, 1189, 1218, 1242, 1251, 1258, 1274, 1278, 1306, 1326, 1328, 1336, 1341, 1356, 1368, 1379, 1422, 1435, 1494, 1499, 1505, 1521, 1535, 1582, 1653, 3013, 3026, 3050, 3060, 3068, 3072, 3075, 3105, 3119, 3129, 3147, 3641
Zero-point energy: 592 kJ/mol
Entropy at 298.15 K (vibrations below 60 cm^-1 counted as 60): 518.1 J/(mol K)
Rotational constants (GHz): 0.862, 0.225, 0.195

**O=[N+]([O-])c1[nH]nnc1O[C@@H]1CS[C@@H]2CCC[C@H]12, C9H12N4O3S**

29
C9H12N4O3S
H 0.334 -1.107 2.140
H 2.002 0.679 2.416
O -1.217 -0.734 0.153
S 2.380 -1.934 1.119
C 0.906 1.240 0.628
N -3.340 0.213 -2.398
H 0.850 2.141 0.017
H 3.049 -0.837 -0.903
H -4.174 0.540 -2.858
O -3.938 0.153 1.044
C 0.159 -1.147 -0.002
N -1.339 -0.494 -2.205
H 0.148 -2.742 1.473
H 3.551 1.399 -0.107
C 3.241 0.687 0.663
C 2.145 1.298 1.529
C 1.104 0.014 -0.296
O -5.241 0.748 -0.606
C -3.155 0.046 -1.070
C 0.591 -1.764 1.309
H 0.212 -1.883 -0.804
H 1.007 0.296 -1.343
H 4.125 0.381 1.220
H 2.375 2.308 1.862
H -0.023 1.177 1.193
C -1.857 -0.414 -0.957
N -4.181 0.334 -0.137
C 2.537 -0.489 -0.009
N -2.252 -0.110 -3.073

Harmonic vibrations (cm^-1): 24, 38, 64, 82, 90, 140, 188, 196, 210, 235, 292, 310, 341, 359, 438, 441, 512, 547, 603, 615, 649, 650, 678, 733, 742, 766, 767, 787, 805, 852, 876, 901, 924, 929, 959, 988, 999, 1027, 1048, 1060, 1078, 1120, 1124, 1151, 1179, 1190, 1208, 1226, 1241, 1248, 1276, 1277, 1305, 1326, 1332, 1338, 1357, 1357, 1362, 1384, 1386, 1422, 1487, 1496, 1498, 1516, 1535, 1582, 1652, 3029, 3055, 3058, 3065, 3084, 3094, 3103, 3106, 3109, 3118, 3138, 3641
Zero-point energy: 593 kJ/mol
Entropy at 298.15 K (vibrations below 60 cm^-1 counted as 60): 506.4 J/(mol K)
Rotational constants (GHz): 0.932, 0.230, 0.222

**O=[N+]([O-])c1[nH]nnc1O[C@@H]1CS[C@H]2CCC[C@H]21, C9H12N4O3S**

29
C9H12N4O3S
H 2.132 -2.725 -2.179
C 1.169 0.213 -0.765
H -3.347 1.463 4.059
H -0.512 1.596 -0.592
S -0.349 -2.040 -0.821
H 3.240 -1.445 -1.674
H 0.681 1.201 -2.672
H 2.386 1.190 -2.269
C 1.680 -0.728 -2.986
O -1.506 0.280 5.264
H 0.729 -1.103 -3.366
C -1.617 0.754 3.068
O 0.162 -0.298 3.977
C -1.170 -0.435 -0.999
C 1.333 -1.323 -0.696
H 1.758 -1.656 0.248
N -2.373 1.497 1.130
C 2.196 -1.673 -1.907
H 2.361 -0.628 -3.829
C -1.336 0.855 1.719
N -2.821 1.351 3.208
N -0.932 0.203 4.178
N -3.270 1.793 2.048
C -0.240 0.570 -0.343
O -0.254 0.428 1.096
H -1.295 -0.172 -2.050
C 1.475 0.595 -2.235
H 1.869 0.696 -0.085
H -2.149 -0.460 -0.530

Harmonic vibrations (cm^-1): 27, 40, 52, 78, 95, 152, 179, 190, 198, 228, 289, 316, 341, 362, 430, 474, 505, 579, 602, 632, 654, 662, 678, 730, 742, 767, 771, 773, 831, 857, 866, 885, 924, 928, 954, 974, 997, 1021, 1032, 1050, 1075, 1124, 1128, 1131, 1170, 1189, 1195, 1227, 1242, 1258, 1272, 1279, 1307, 1325, 1329, 1336, 1338, 1354, 1362, 1364, 1391, 1422, 1484, 1491, 1495, 1513, 1535, 1582, 1653, 3030, 3052, 3058, 3060, 3079, 3088, 3098, 3108, 3111, 3118, 3141, 3642
Zero-point energy: 592 kJ/mol
Entropy at 298.15 K (vibrations below 60 cm^-1 counted as 60): 506.5 J/(mol K)
Rotational constants (GHz): 0.947, 0.243, 0.221

**O=[N+]([O-])c1c(C(F)F)ccc2cnnnc12, C8H4F2N4O2**

20
C8H4F2N4O2
O -2.320 1.207 1.662
N 0.893 -2.390 2.350
C -1.615 1.922 -1.105
N -0.004 -1.569 1.943
C -0.776 0.095 0.390
F -2.769 1.265 -1.373
H -1.818 2.673 -0.346
H 2.564 -0.125 -1.552
C 1.632 -0.056 -1.007
F -1.228 2.548 -2.240
C 0.663 0.839 -1.384
C 0.210 -0.816 0.818
C -0.560 0.927 -0.680
N -2.048 0.145 1.118
C 1.410 -0.887 0.108
H 0.815 1.489 -2.232
O -2.729 -0.860 1.108
C 2.323 -1.839 0.616
N 2.079 -2.564 1.675
H 3.279 -2.005 0.133

Harmonic vibrations (cm^-1): 51, 70, 74, 105, 152, 175, 179, 205, 293, 333, 358, 387, 419, 462, 528, 535, 553, 608, 618, 687, 713, 745, 785, 804, 844, 855, 859, 940, 959, 973, 1001, 1069, 1120, 1154, 1168, 1205, 1247, 1282, 1308, 1371, 1380, 1395, 1401, 1422, 1447, 1516, 1579, 1613, 1629, 1673, 3126, 3171, 3197, 3230
Zero-point energy: 329 kJ/mol
Entropy at 298.15 K (vibrations below 60 cm^-1 counted as 60): 466.8 J/(mol K)
Rotational constants (GHz): 0.974, 0.434, 0.318

**O=[N+]([O-])c1c(/C=N\c2ccnc(O)n2)cccc1CO, C12H10N4O4**

30
C12H10N4O4
C 0.317 0.558 2.269
H -2.353 -1.207 -1.395
C 0.795 2.263 0.788
O -2.545 0.860 -0.876
C 0.651 -1.452 3.450
H -1.017 -0.964 -3.842
C -1.015 -1.230 1.957
C -1.367 -0.536 -2.905
N -0.730 0.028 1.641
N -0.388 -2.016 2.824
C 0.868 1.345 -0.389
H 0.980 3.318 0.611
O -2.056 -1.751 1.295
N -1.532 1.532 -0.754
C 2.224 -0.089 -1.773
N 0.634 1.894 1.997
H 1.879 0.304 3.741
C -0.246 0.938 -1.124
H 1.170 -2.076 4.165
H -2.142 -2.662 1.597
O -1.508 2.684 -0.344
H -2.079 0.257 -3.138
O -1.982 -1.592 -2.197
H 3.193 -0.491 -2.034
C -0.171 0.006 -2.157
H 1.183 -1.205 -3.276
C 1.052 -0.151 3.220
C 2.109 0.816 -0.724
C 1.096 -0.488 -2.472
H 2.979 1.107 -0.153

Harmonic vibrations (cm^-1): 28, 36, 45, 80, 97, 120, 137, 145, 176, 201, 242, 278, 307, 312, 367, 399, 433, 448, 477, 483, 510, 513, 532, 551, 577, 600, 617, 636, 698, 714, 758, 762, 788, 796, 808, 840, 871, 883, 924, 934, 967, 1000, 1002, 1005, 1007, 1029, 1080, 1089, 1102, 1158, 1188, 1206, 1222, 1253, 1274, 1281, 1287, 1329, 1368, 1380, 1395, 1405, 1430, 1472, 1475, 1498, 1503, 1518, 1591, 1612, 1625, 1642, 1656, 1692, 3054, 3111, 3150, 3186, 3188, 3193, 3210, 3236, 3784, 3797
Zero-point energy: 579 kJ/mol
Entropy at 298.15 K (vibrations below 60 cm^-1 counted as 60): 539.5 J/(mol K)
Rotational constants (GHz): 0.488, 0.331, 0.292